**Computed reaction thermochemistry (gas phase, 298.15 K, from a machine-learned potential, ±0.6 kcal/mol)**

reaction: reaction enthalpy (kcal/mol)
CCCCCC1CC1 + [H][H] -> CCCCCCCC: -35.4
CCCCCC1CC1 + [H][H] -> CCCCCC(C)C: -37.3
CCCCCC1CC1 + C -> CC + CCCCC1CC1: 2.7
CCCCCC1CC1 + ClCl -> CCCCCC1(Cl)CC1 + Cl: -30.7
CCCCCC1CC1 + ClCl -> CCCC(Cl)CC1CC1 + Cl: -31.9
CCCCCCC + C -> CCC + CCCCC: 2.7
CCCCCCC + ClCl -> CCCCC(Cl)CC + Cl: -31.7
CCCCCCC + ClCl -> CCCCCCCCl + Cl: -29.0
CCCCCCCl + ClCl -> CCCCCC(Cl)Cl + Cl: -27.7
CCCCCCCl + O -> CCCCCCO + Cl: 6.8
CCCCCCCl + C -> CCCCCC + CCl: 4.9
CCCCCCCl -> C=CCCCC + Cl: 14.9
CCCCCCCl + C -> CCC + CCCCCl: 2.7
CCCCCCCl + ClCl -> CCC(Cl)CCCCl + Cl: -32.5
CCCCCCN + ClCl -> CCCC(Cl)CCN + Cl: -33.0
CCCCCCN + C -> CCCCC + CCN: 2.4
CCCCCCN + C -> CCCC + CCCN: 2.4
CCCCCCN + ClCl -> CCCCC(Cl)CN + Cl: -33.3
CCCCCNC(C)=O + C -> CC + CCCCCNC=O: 8.7
CCCCCNC(C)=O + ClCl -> CCCCCNC(=O)CCl + Cl: -27.4
CCCCCNC(C)=O + O -> CC(=O)O + CCCCCN: 6.1
CCCCCNC(C)=O + ClCl -> CCC(Cl)CCNC(C)=O + Cl: -33.5
CCCCCOC + ClCl -> CCCCCOCCl + Cl: -32.6
CCCCCOC + ClCl -> COCCCCCCl + Cl: -29.1
CCCCCOC + C -> CC + CCCCOC: 2.7
CCCCCS + C -> CCC + CCCS: 2.7
CCCCCS + ClCl -> CCCC(Cl)CS + Cl: -31.8
CCCCCS + ClCl -> SCCCCCCl + Cl: -28.8
CCCCC[N+](=O)[O-] + ClCl -> CCC(Cl)CC[N+](=O)[O-] + Cl: -31.0
CCCCC[N+](=O)[O-] + 3 [H][H] -> CCCCCN + 2 O: -101.6
CCCCC[N+](=O)[O-] + C -> CC + CCCC[N+](=O)[O-]: 2.7
CCCCC[N+](=O)[O-] + ClCl -> CCCC(Cl)C[N+](=O)[O-] + Cl: -29.1
CCCCC[N+](=O)[O-] + C -> CCCC + CC[N+](=O)[O-]: 3.3